## Computed bond dissociation enthalpy by substituent (gas phase, 298.15 K, ±2 kJ/mol)

substituent,molecule,product,bond dissociation enthalpy (kJ/mol)
difluoromethyl,N#Cc1ccc(CC(C(=O)O)C(F)F)cc1,N#Cc1ccc(C[CH]C(F)F)cc1 + O=[C]O,381.9
2-thienyl,N#Cc1ccc(CC(C(=O)O)c2cccs2)cc1,N#Cc1ccc(C[CH]c2cccs2)cc1 + O=[C]O,319.6
H,N#Cc1ccc(CCC(=O)O)cc1,[CH2]Cc1ccc(C#N)cc1 + O=[C]O,391.7
trifluoromethyl,N#Cc1ccc(CC(C(=O)O)C(F)(F)F)cc1,N#Cc1ccc(C[CH]C(F)(F)F)cc1 + O=[C]O,377.3
cyclopropyl,N#Cc1ccc(CC(C(=O)O)C2CC2)cc1,N#Cc1ccc(C[CH]C2CC2)cc1 + O=[C]O,377.2
cyano,N#Cc1ccc(CC(C#N)C(=O)O)cc1,N#C[CH]Cc1ccc(C#N)cc1 + O=[C]O,339.3

substituent,molecule,product,bond dissociation enthalpy (kJ/mol)
fluoromethyl,OCCCC(=S)OCCF,OCCCC(=S)O[CH]CF + [H],410.2
dihydroxyboryl,OCCCC(=S)OCB(O)O,OCCCC(=S)O[CH]B(O)O + [H],385.8
dimethylamino,CN(C)COC(=S)CCCO,CN(C)[CH]OC(=S)CCCO + [H],400.4
H,COC(=S)CCCO,[CH2]OC(=S)CCCO + [H],413.4
phenoxy,OCCCC(=S)OCOc1ccccc1,OCCCC(=S)O[CH]Oc1ccccc1 + [H],419.0
methyl,CCOC(=S)CCCO,C[CH]OC(=S)CCCO + [H],409.3
tert-butyl,CC(C)(C)COC(=S)CCCO,CC(C)(C)[CH]OC(=S)CCCO + [H],410.2
isopropenyl,C=C(C)COC(=S)CCCO,C=C(C)[CH]OC(=S)CCCO + [H],358.6
trifluoromethoxy,OCCCC(=S)OCOC(F)(F)F,OCCCC(=S)O[CH]OC(F)(F)F + [H],424.1
cyclobutyl,OCCCC(=S)OCC1CCC1,OCCCC(=S)O[CH]C1CCC1 + [H],407.8
allyl,C=CCCOC(=S)CCCO,C=CC[CH]OC(=S)CCCO + [H],411.3

substituent,molecule,product,bond dissociation enthalpy (kJ/mol)
methoxycarbonyl,COC(=O)CC(=O)OC(C)=O,COC(=O)CC([O])=O + C[C]=O,386.5
phenyl,CC(=O)OC(=O)Cc1ccccc1,C[C]=O + [O]C(=O)Cc1ccccc1,380.4
silyl,CC(=O)OC(=O)C[SiH3],C[C]=O + [O]C(=O)C[SiH3],374.8
cyclobutyl,CC(=O)OC(=O)CC1CCC1,C[C]=O + [O]C(=O)CC1CCC1,375.4
acetyl,CC(=O)CC(=O)OC(C)=O,CC(=O)CC([O])=O + C[C]=O,386.2
fluoro,CC(=O)OC(=O)CF,C[C]=O + [O]C(=O)CF,386.2
allyl,C=CCCC(=O)OC(C)=O,C=CCCC([O])=O + C[C]=O,377.1
methoxy,COCC(=O)OC(C)=O,COCC([O])=O + C[C]=O,383.4
mercapto,CC(=O)OC(=O)CS,C[C]=O + [O]C(=O)CS,378.8
methylsulfinyl,CC(=O)OC(=O)CS(C)=O,C[C]=O + CS(=O)CC([O])=O,391.9
benzyl,CC(=O)OC(=O)CCc1ccccc1,C[C]=O + [O]C(=O)CCc1ccccc1,378.4
4-chlorophenyl,CC(=O)OC(=O)Cc1ccc(Cl)cc1,C[C]=O + [O]C(=O)Cc1ccc(Cl)cc1,380.6
hydroxy,CC(=O)OC(=O)CO,C[C]=O + [O]C(=O)CO,386.6
dihydroxyboryl,CC(=O)OC(=O)CB(O)O,C[C]=O + [O]C(=O)CB(O)O,378.7
4-methoxyphenyl,COc1ccc(CC(=O)OC(C)=O)cc1,COc1ccc(CC([O])=O)cc1 + C[C]=O,380.1
carbamoyl,CC(=O)OC(=O)CC(N)=O,C[C]=O + NC(=O)CC([O])=O,380.3
propynyl,CC#CCC(=O)OC(C)=O,CC#CCC([O])=O + C[C]=O,378.7
cyano,CC(=O)OC(=O)CC#N,C[C]=O + N#CCC([O])=O,387.6
trimethylsilyl,CC(=O)OC(=O)C[Si](C)(C)C,C[C]=O + C[Si](C)(C)CC([O])=O,371.3
4-pyridyl,CC(=O)OC(=O)Cc1ccncc1,C[C]=O + [O]C(=O)Cc1ccncc1,381.1
carboxymethyl,CC(=O)OC(=O)CCC(=O)O,C[C]=O + [O]C(=O)CCC(=O)O,382.9
trifluoromethoxy,CC(=O)OC(=O)COC(F)(F)F,C[C]=O + [O]C(=O)COC(F)(F)F,387.9
cyclopropyl,CC(=O)OC(=O)CC1CC1,C[C]=O + [O]C(=O)CC1CC1,375.6
2-oxopropyl,CC(=O)CCC(=O)OC(C)=O,CC(=O)CCC([O])=O + C[C]=O,382.7
methylthio,CSCC(=O)OC(C)=O,CSCC([O])=O + C[C]=O,368.3
ethynyl,C#CCC(=O)OC(C)=O,C#CCC([O])=O + C[C]=O,380.1
acetoxy,CC(=O)OCC(=O)OC(C)=O,CC(=O)OCC([O])=O + C[C]=O,384.6
aminomethyl,CC(=O)OC(=O)CCN,C[C]=O + NCCC([O])=O,377.8
2-furyl,CC(=O)OC(=O)Cc1ccco1,C[C]=O + [O]C(=O)Cc1ccco1,381.9
cyanomethyl,CC(=O)OC(=O)CCC#N,C[C]=O + N#CCCC([O])=O,380.4
4-nitrophenyl,CC(=O)OC(=O)Cc1ccc([N+](=O)[O-])cc1,C[C]=O + [O]C(=O)Cc1ccc([N+](=O)[O-])cc1,381.1
ethyl,CCCC(=O)OC(C)=O,CCCC([O])=O + C[C]=O,374.6
hydroxymethyl,CC(=O)OC(=O)CCO,C[C]=O + [O]C(=O)CCO,380.8
acetamido,CC(=O)NCC(=O)OC(C)=O,CC(=O)NCC([O])=O + C[C]=O,382.6
formyl,CC(=O)OC(=O)CC=O,C[C]=O + [O]C(=O)CC=O,385.4
2-thienyl,CC(=O)OC(=O)Cc1cccs1,C[C]=O + [O]C(=O)Cc1cccs1,381.7
carboxy,CC(=O)OC(=O)CC(=O)O,C[C]=O + [O]C(=O)CC(=O)O,387.5
4-fluorophenyl,CC(=O)OC(=O)Cc1ccc(F)cc1,C[C]=O + [O]C(=O)Cc1ccc(F)cc1,380.3
phenoxy,CC(=O)OC(=O)COc1ccccc1,C[C]=O + [O]C(=O)COc1ccccc1,388.6
tert-butyl,CC(=O)OC(=O)CC(C)(C)C,C[C]=O + CC(C)(C)CC([O])=O,373.6